# Electron affinities of radicals, computed (gas phase, 298.15 K, ±2 kJ/mol)

radical	anion	electron affinity (kJ/mol)
CC(C)(C[S])C1CC1	CC(C)(C[S-])C1CC1	200.8
CC([O])C1CO1	CC([O-])C1CO1	212.4
[O]Cc1ccc(Br)cc1	[O-]Cc1ccc(Br)cc1	229.7
CC1=C[N]c2cc(C#N)ccc21	Cc1c[n-]c2cc(C#N)ccc12	282.8